## Deprotonation enthalpy by substituent (computed, isolated molecules, 298.15 K, ±2 kJ/mol)

substituent,molecule,product,deprotonation enthalpy (kJ/mol)
nitro,O=CCNC(=O)c1cccc([N+](=O)[O-])c1,O=CC[N-]C(=O)c1cccc([N+](=O)[O-])c1,1407
cyano,N#Cc1cccc(C(=O)NCC=O)c1,N#Cc1cccc(C(=O)[N-]CC=O)c1,1407
trifluoromethyl,O=CCNC(=O)c1cccc(C(F)(F)F)c1,O=CC[N-]C(=O)c1cccc(C(F)(F)F)c1,1418
carbamoyl,NC(=O)c1cccc(C(=O)NCC=O)c1,NC(=O)c1cccc(C(=O)[N-]CC=O)c1,1421
acetyl,CC(=O)c1cccc(C(=O)NCC=O)c1,CC(=O)c1cccc(C(=O)[N-]CC=O)c1,1421
carboxy,O=CCNC(=O)c1cccc(C(=O)O)c1,O=CC[N-]C(=O)c1cccc(C(=O)O)c1,1426
fluoro,O=CCNC(=O)c1cccc(F)c1,O=CC[N-]C(=O)c1cccc(F)c1,1430
acetoxy,CC(=O)Oc1cccc(C(=O)NCC=O)c1,CC(=O)Oc1cccc(C(=O)[N-]CC=O)c1,1431
mercapto,O=CCNC(=O)c1cccc(S)c1,O=CC[N-]C(=O)c1cccc(S)c1,1432
acetamido,CC(=O)Nc1cccc(C(=O)NCC=O)c1,CC(=O)Nc1cccc(C(=O)[N-]CC=O)c1,1433
hydroxymethyl,O=CCNC(=O)c1cccc(CO)c1,O=CC[N-]C(=O)c1cccc(CO)c1,1433
phenyl,O=CCNC(=O)c1cccc(-c2ccccc2)c1,O=CC[N-]C(=O)c1cccc(-c2ccccc2)c1,1438
vinyl,C=Cc1cccc(C(=O)NCC=O)c1,C=Cc1cccc(C(=O)[N-]CC=O)c1,1439
hydroxy,O=CCNC(=O)c1cccc(O)c1,O=CC[N-]C(=O)c1cccc(O)c1,1439
methoxy,COc1cccc(C(=O)NCC=O)c1,COc1cccc(C(=O)[N-]CC=O)c1,1443
H,O=CCNC(=O)c1ccccc1,O=CC[N-]C(=O)c1ccccc1,1444
tert-butyl,CC(C)(C)c1cccc(C(=O)NCC=O)c1,CC(C)(C)c1cccc(C(=O)[N-]CC=O)c1,1445
isopropyl,CC(C)c1cccc(C(=O)NCC=O)c1,CC(C)c1cccc(C(=O)[N-]CC=O)c1,1445
methyl,Cc1cccc(C(=O)NCC=O)c1,Cc1cccc(C(=O)[N-]CC=O)c1,1447
amino,Nc1cccc(C(=O)NCC=O)c1,Nc1cccc(C(=O)[N-]CC=O)c1,1451